Proton affinities, calculated (isolated molecules, 298.15 K, from a machine-learned potential, ±0.4 kcal/mol):

**C=CC=S**

| ion formed | atom | proton affinity (kcal/mol) |
| --- | --- | --- |
| C=CC=[SH+] | S | 197.4 |

**C=CCC=S**

| ion formed | atom | proton affinity (kcal/mol) |
| --- | --- | --- |
| C=CCC=[SH+] | S | 195.5 |

**CC(=O)C=S**

| ion formed | atom | proton affinity (kcal/mol) |
| --- | --- | --- |
| CC(=[OH+])C=S | O | 191.2 |
| CC(=O)C=[SH+] | S | 187.0 |

**CC(C)C=S**

| ion formed | atom | proton affinity (kcal/mol) |
| --- | --- | --- |
| CC(C)C=[SH+] | S | 197.9 |

**CC=S**

| ion formed | atom | proton affinity (kcal/mol) |
| --- | --- | --- |
| CC=[SH+] | S | 193.1 |

**CCC=S**

| ion formed | atom | proton affinity (kcal/mol) |
| --- | --- | --- |
| CCC=[SH+] | S | 195.5 |